Computed enthalpies of isomers of C7H8NO2P (gas phase, 298.15 K, machine-learned potential, ±2 kJ/mol):

isomer: enthalpy above the lowest of these (kJ/mol)
O=C(O)C[P@@H]c1ccncc1: 0
O=[N+]([O-])[P@@H]Cc1ccccc1: 275
C[P@@H]c1ccc([N+](=O)[O-])cc1: 288
O=[N+]([O-])c1ccc(CP)cc1: 293